**Bond dissociation enthalpies (calculated, isolated molecules, 298.15 K, ±0.6 kcal/mol)**

**CC(C)(C)c1ccc2ccc(C=O)nc2c1**

| bond | radicals formed | bond dissociation enthalpy (kcal/mol) |
| --- | --- | --- |
| C-H | CC(C)(C)c1ccc2c[c]c(C=O)nc2c1 + [H] | 115.3 |
| C-H | CC(C)(C)c1[c]c2nc(C=O)ccc2cc1 + [H] | 113.8 |
| C-H | CC(C)(C)c1c[c]c2ccc(C=O)nc2c1 + [H] | 112.8 |
| C-H | CC(C)(C)c1ccc2[c]cc(C=O)nc2c1 + [H] | 112.5 |
| C-H | CC(C)(C)c1[c]cc2ccc(C=O)nc2c1 + [H] | 111.6 |
| C-H | [CH2]C(C)(C)c1ccc2ccc(C=O)nc2c1 + [H] | 102.2 |
| C-C | C[C](C)C + O=Cc1ccc2cc[c]cc2n1 | 99.6 |
| C-H | CC(C)(C)c1ccc2ccc([C]=O)nc2c1 + [H] | 93.4 |
| C-C | CC(C)(C)c1ccc2cc[c]nc2c1 + [CH]=O | 93.3 |
| C-C | [CH3] + C[C](C)c1ccc2ccc(C=O)nc2c1 | 75.4 |

**CC(C)(C)c1ccc2ccc(CO)nc2c1**

| bond | radicals formed | bond dissociation enthalpy (kcal/mol) |
| --- | --- | --- |
| C-H | CC(C)(C)c1[c]c2nc(CO)ccc2cc1 + [H] | 113.6 |
| C-H | CC(C)(C)c1ccc2c[c]c(CO)nc2c1 + [H] | 113.4 |
| C-H | CC(C)(C)c1c[c]c2ccc(CO)nc2c1 + [H] | 112.7 |
| C-H | CC(C)(C)c1ccc2[c]cc(CO)nc2c1 + [H] | 112.6 |
| C-H | CC(C)(C)c1[c]cc2ccc(CO)nc2c1 + [H] | 111.7 |
| O-H | CC(C)(C)c1ccc2ccc(C[O])nc2c1 + [H] | 107.3 |
| C-H | [CH2]C(C)(C)c1ccc2ccc(CO)nc2c1 + [H] | 102.0 |
| C-C | C[C](C)C + OCc1ccc2cc[c]cc2n1 | 99.3 |
| C-C | CC(C)(C)c1ccc2cc[c]nc2c1 + [CH2]O | 97.6 |
| C-O | [CH2]c1ccc2ccc(C(C)(C)C)cc2n1 + [OH] | 85.1 |
| C-H | CC(C)(C)c1ccc2ccc([CH]O)nc2c1 + [H] | 79.1 |
| C-C | [CH3] + C[C](C)c1ccc2ccc(CO)nc2c1 | 75.4 |

**CC(C)(C)c1ccc2ccc(Cl)cc2n1**

| bond | radicals formed | bond dissociation enthalpy (kcal/mol) |
| --- | --- | --- |
| C-H | CC(C)(C)c1ccc2ccc(Cl)[c]c2n1 + [H] | 116.6 |
| C-H | CC(C)(C)c1ccc2c[c]c(Cl)cc2n1 + [H] | 114.8 |
| C-H | CC(C)(C)c1ccc2[c]cc(Cl)cc2n1 + [H] | 113.0 |
| C-H | CC(C)(C)c1c[c]c2ccc(Cl)cc2n1 + [H] | 112.2 |
| C-H | CC(C)(C)c1[c]cc2ccc(Cl)cc2n1 + [H] | 111.8 |
| C-H | [CH2]C(C)(C)c1ccc2ccc(Cl)cc2n1 + [H] | 102.6 |
| C-Cl | CC(C)(C)c1ccc2cc[c]cc2n1 + [Cl] | 96.8 |
| C-C | C[C](C)C + Clc1ccc2cc[c]nc2c1 | 95.2 |
| C-C | [CH3] + C[C](C)c1ccc2ccc(Cl)cc2n1 | 75.2 |

**CC(C)(C)c1ccc2ccc(N)nc2c1**

| bond | radicals formed | bond dissociation enthalpy (kcal/mol) |
| --- | --- | --- |
| C-H | CC(C)(C)c1[c]c2nc(N)ccc2cc1 + [H] | 113.4 |
| C-H | CC(C)(C)c1ccc2c[c]c(N)nc2c1 + [H] | 112.7 |
| C-H | CC(C)(C)c1ccc2[c]cc(N)nc2c1 + [H] | 112.5 |
| C-H | CC(C)(C)c1c[c]c2ccc(N)nc2c1 + [H] | 112.4 |
| C-H | CC(C)(C)c1[c]cc2ccc(N)nc2c1 + [H] | 111.1 |
| C-N | CC(C)(C)c1ccc2cc[c]nc2c1 + [NH2] | 104.0 |
| C-H | [CH2]C(C)(C)c1ccc2ccc(N)nc2c1 + [H] | 101.5 |
| C-C | C[C](C)C + Nc1ccc2cc[c]cc2n1 | 98.0 |
| N-H | CC(C)(C)c1ccc2ccc([NH])nc2c1 + [H] | 94.5 |
| C-C | [CH3] + C[C](C)c1ccc2ccc(N)nc2c1 | 74.9 |